Conformers, computed (isolated molecules, atoms numbered as in the SMILES, hydrogens last, machine-learned potential, ±0.1 kcal/mol):

**c1nc(CCCC2CCCC2)cs1**

conformer: shape | energy above the lowest (kcal/mol)
1: N2-C3-C4-C5 62°; C3-C4-C5-C6 63°; C4-C5-C6-C7 179°; C5-C6-C7-C8 64° | 0.00
2: N2-C3-C4-C5 -63°; C3-C4-C5-C6 -65°; C4-C5-C6-C7 177°; C5-C6-C7-C8 64° | 0.03
3: N2-C3-C4-C5 60°; C3-C4-C5-C6 58°; C4-C5-C6-C7 59°; C5-C6-C7-C8 60° | 0.08
4: N2-C3-C4-C5 -67°; C3-C4-C5-C6 177°; C4-C5-C6-C7 177°; C5-C6-C7-C8 62° | 0.27
5: N2-C3-C4-C5 -55°; C3-C4-C5-C6 -67°; C4-C5-C6-C7 77°; C5-C6-C7-C8 60° | 0.49

**c1nc(CCCc2nnc[nH]2)c2c(n1)[C@H]1CC[C@H]1N2**

1: N2-C3-C4-C5 60°; C3-C4-C5-C6 77°; C4-C5-C6-C7 -54°; C5-C6-C7-N8 116°; hydrogen bond N19-H···N8 2.23 Å | 0.00
2: N2-C3-C4-C5 -97°; C3-C4-C5-C6 58°; C4-C5-C6-C7 60°; C5-C6-C7-N8 100°; hydrogen bond N11-H···N2 2.01 Å | 1.09
3: N2-C3-C4-C5 -54°; C3-C4-C5-C6 -77°; C4-C5-C6-C7 55°; C5-C6-C7-N8 -115° | 1.15
4: N2-C3-C4-C5 65°; C3-C4-C5-C6 64°; C4-C5-C6-C7 66°; C5-C6-C7-N8 -95°; hydrogen bond N19-H···N8 2.05 Å | 1.73
5: N2-C3-C4-C5 -106°; C3-C4-C5-C6 53°; C4-C5-C6-C7 -78°; C5-C6-C7-N8 -56° | 1.96

**c1nc(CCCc2nncs2)no1**

1: N2-C3-C4-C5 -66°; C3-C4-C5-C6 -62°; C4-C5-C6-C7 -63°; C5-C6-C7-N8 -45° | 0.00
2: N2-C3-C4-C5 71°; C3-C4-C5-C6 -64°; C4-C5-C6-C7 -61°; C5-C6-C7-N8 -43° | 0.35
3: N2-C3-C4-C5 -62°; C3-C4-C5-C6 177°; C4-C5-C6-C7 -62°; C5-C6-C7-N8 110° | 0.46
4: N2-C3-C4-C5 69°; C3-C4-C5-C6 74°; C4-C5-C6-C7 -69°; C5-C6-C7-N8 -41° | 0.47
5: N2-C3-C4-C5 -57°; C3-C4-C5-C6 -64°; C4-C5-C6-C7 -179°; C5-C6-C7-N8 101° | 0.50

**c1nc(CCCc2nnns2)co1**

1: N2-C3-C4-C5 69°; C3-C4-C5-C6 -61°; C4-C5-C6-C7 -61°; C5-C6-C7-N8 -82° | 0.00
2: N2-C3-C4-C5 68°; C3-C4-C5-C6 62°; C4-C5-C6-C7 64°; C5-C6-C7-N8 -89° | 0.20
3: N2-C3-C4-C5 60°; C3-C4-C5-C6 83°; C4-C5-C6-C7 -55°; C5-C6-C7-N8 110° | 0.53
4: N2-C3-C4-C5 -55°; C3-C4-C5-C6 -56°; C4-C5-C6-C7 -58°; C5-C6-C7-N8 -49° | 0.61
5: N2-C3-C4-C5 -58°; C3-C4-C5-C6 179°; C4-C5-C6-C7 64°; C5-C6-C7-N8 -106° | 1.55

**c1nc(CO[C@H]2CCC[C@H]3CCCC[C@H]32)no1**

1: N2-C3-C4-O5 -57°; C3-C4-O5-C6 -60°; C4-O5-C6-C7 172°; O5 on C6 equatorial; C11 on C10 equatorial; C14 on C15 axial; C9 on C10 axial; C6 on C15 equatorial | 0.00
2: N2-C3-C4-O5 64°; C3-C4-O5-C6 95°; C4-O5-C6-C7 164°; O5 on C6 equatorial; C11 on C10 equatorial; C14 on C15 axial; C9 on C10 axial; C6 on C15 equatorial | 0.31
3: N2-C3-C4-O5 66°; C3-C4-O5-C6 -168°; C4-O5-C6-C7 169°; O5 on C6 equatorial; C11 on C10 equatorial; C14 on C15 axial; C9 on C10 axial; C6 on C15 equatorial | 0.58
4: N2-C3-C4-O5 69°; C3-C4-O5-C6 -172°; C4-O5-C6-C7 79°; O5 on C6 equatorial; C11 on C10 equatorial; C14 on C15 axial; C9 on C10 axial; C6 on C15 equatorial | 1.27
5: N2-C3-C4-O5 -52°; C3-C4-O5-C6 -92°; C4-O5-C6-C7 68°; O5 on C6 equatorial; C11 on C10 equatorial; C14 on C15 axial; C9 on C10 axial; C6 on C15 equatorial | 1.37

**c1nc(CO[C@H]2CCC[C@@H]3CCCC[C@@H]32)no1**

1: N2-C3-C4-O5 51°; C3-C4-O5-C6 91°; C4-O5-C6-C7 166°; O5 on C6 axial; C11 on C10 equatorial; C14 on C15 axial; C9 on C10 axial; C6 on C15 equatorial | 0.00
2: N2-C3-C4-O5 -65°; C3-C4-O5-C6 168°; C4-O5-C6-C7 72°; O5 on C6 axial; C11 on C10 equatorial; C14 on C15 axial; C9 on C10 axial; C6 on C15 equatorial | 0.27
3: N2-C3-C4-O5 67°; C3-C4-O5-C6 -169°; C4-O5-C6-C7 79°; O5 on C6 axial; C11 on C10 equatorial; C14 on C15 axial; C9 on C10 axial; C6 on C15 equatorial | 0.36
4: N2-C3-C4-O5 -66°; C3-C4-O5-C6 -69°; C4-O5-C6-C7 163° | 4.68
5: N2-C3-C4-O5 62°; C3-C4-O5-C6 70°; C4-O5-C6-C7 81° | 4.75